Bond dissociation enthalpies, computed (gas phase, 298.15 K, from a machine-learned potential, ±0.02 eV):

**C=CC=COC(C=C)c1ccc(C#N)cc1**

| bond | radicals formed | bond dissociation enthalpy (eV) |
| --- | --- | --- |
| C-O | C=CC=C[O] + C=C[CH]c1ccc(C#N)cc1 | 1.453 |
| C-H | C=CC=CO[C](C=C)c1ccc(C#N)cc1 + [H] | 3.325 |
| C-C | C=CC=CO[CH]c1ccc(C#N)cc1 + [CH]=C | 3.664 |
| C-C | C=C[CH]OC=CC=C + N#Cc1cc[c]cc1 | 3.728 |
| C-O | [CH]=CC=C + C=CC([O])c1ccc(C#N)cc1 | 4.438 |
| C-H | C=C[C]=COC(C=C)c1ccc(C#N)cc1 + [H] | 4.460 |
| C-H | C=[C]C=COC(C=C)c1ccc(C#N)cc1 + [H] | 4.479 |
| C-H | C=[C]C(OC=CC=C)c1ccc(C#N)cc1 + [H] | 4.757 |
| C-H | C=CC=[C]OC(C=C)c1ccc(C#N)cc1 + [H] | 4.761 |
| C-H | [CH]=CC(OC=CC=C)c1ccc(C#N)cc1 + [H] | 4.833 |
| C-H | [CH]=CC=COC(C=C)c1ccc(C#N)cc1 + [H] | 4.853 |
| C-H | C=CC=COC(C=C)c1[c]cc(C#N)cc1 + [H] | 4.919 |
| C-H | C=CC=COC(C=C)c1c[c]c(C#N)cc1 + [H] | 4.961 |
| C-C | [CH]=C + [CH]=COC(C=C)c1ccc(C#N)cc1 | 5.055 |
| C-C | C=CC=COC(C=C)c1cc[c]cc1 + [C]#N | 5.807 |

**C=CC=COCC=C**

| bond | radicals formed | bond dissociation enthalpy (eV) |
| --- | --- | --- |
| C-O | C=CC=C[O] + [CH2]C=C | 1.765 |
| C-H | C=C[CH]OC=CC=C + [H] | 3.560 |
| C-C | [CH2]OC=CC=C + [CH]=C | 4.270 |
| C-O | [CH]=CC=C + C=CC[O] | 4.399 |
| C-H | C=[C]C=COCC=C + [H] | 4.487 |
| C-H | C=C[C]=COCC=C + [H] | 4.534 |
| C-H | C=[C]COC=CC=C + [H] | 4.736 |
| C-H | C=CC=[C]OCC=C + [H] | 4.774 |
| C-H | [CH]=CCOC=CC=C + [H] | 4.833 |
| C-H | [CH]=CC=COCC=C + [H] | 4.849 |
| C-C | [CH]=C + [CH]=COCC=C | 5.065 |

**C=CCC(C=C)OC=CCCl**

| bond | radicals formed | bond dissociation enthalpy (eV) |
| --- | --- | --- |
| C-O | C=C[CH]CC=C + [O]C=CCCl | 2.227 |
| C-C | [CH2]C=C + C=C[CH]OC=CCCl | 2.597 |
| C-Cl | [CH2]C=COC(C=C)CC=C + [Cl] | 2.975 |
| C-H | C=CC[C](C=C)OC=CCCl + [H] | 3.649 |
| C-H | C=CCC(C=C)OC=C[CH]Cl + [H] | 3.692 |
| C-H | C=C[CH]C(C=C)OC=CCCl + [H] | 3.820 |
| C-C | C=CC[CH]OC=CCCl + [CH]=C | 4.281 |
| C-C | [CH]=COC(C=C)CC=C + [CH2]Cl | 4.411 |
| C-C | [CH]=C + [CH2]C(C=C)OC=CCCl | 4.435 |
| C-O | C=CCC([O])C=C + [CH]=CCCl | 4.440 |
| C-H | C=[C]CC(C=C)OC=CCCl + [H] | 4.712 |
| C-H | C=[C]C(CC=C)OC=CCCl + [H] | 4.721 |
| C-H | C=CCC(C=C)O[C]=CCCl + [H] | 4.750 |
| C-H | [CH]=CCC(C=C)OC=CCCl + [H] | 4.816 |
| C-H | C=CCC(C=C)OC=[C]CCl + [H] | 4.823 |
| C-H | [CH]=CC(CC=C)OC=CCCl + [H] | 4.829 |